# Calculated reaction thermochemistry (isolated molecules, 298.15 K, from a machine-learned potential, ±3 kJ/mol)

{"reaction": "NCc1cc(CN)on1 + C → CN + Cc1cc(CN)on1", "delta_h_kj_per_mol": 14.4, "delta_g_kj_per_mol": 6.0}
{"reaction": "NCc1cc(CN)on1 + ClCl → NCc1noc(CN)c1Cl + Cl", "delta_h_kj_per_mol": -108.1, "delta_g_kj_per_mol": -106.7}
{"reaction": "NCc1cc(CN)on1 + ClCl → NCc1cc(C(N)Cl)on1 + Cl", "delta_h_kj_per_mol": -132.7, "delta_g_kj_per_mol": -129.2}
{"reaction": "NCc1cc(CN)on1 + C → CN + Cc1cc(CN)no1", "delta_h_kj_per_mol": 13.8, "delta_g_kj_per_mol": 5.0}